Bond dissociation enthalpy by substituent, calculated (isolated molecules, 298.15 K, from a machine-learned potential, ±0.02 eV)

substituent: molecule | product | bond dissociation enthalpy (eV)
tert-butyl: CC(C)(C)CC(C)(C)C#N | C[C](C#N)CC(C)(C)C + [CH3] | 3.277
methylsulfonyl: CC(C)(C#N)CS(C)(=O)=O | [CH3] + C[C](C#N)CS(C)(=O)=O | 3.348
methylthio: CSCC(C)(C)C#N | CSC[C](C)C#N + [CH3] | 3.381
isopropyl: CC(C)CC(C)(C)C#N | C[C](C#N)CC(C)C + [CH3] | 3.389
dimethylamino: CN(C)CC(C)(C)C#N | C[C](C#N)CN(C)C + [CH3] | 3.414
aminomethyl: CC(C)(C#N)CCN | [CH3] + C[C](C#N)CCN | 3.421
trifluoromethyl: CC(C)(C#N)CC(F)(F)F | [CH3] + C[C](C#N)CC(F)(F)F | 3.424
acetyl: CC(=O)CC(C)(C)C#N | C[C](C#N)CC(C)=O + [CH3] | 3.426
benzyl: CC(C)(C#N)CCc1ccccc1 | [CH3] + C[C](C#N)CCc1ccccc1 | 3.430
bromo: CC(C)(C#N)CBr | [CH3] + C[C](C#N)CBr | 3.442
hydroxymethyl: CC(C)(C#N)CCO | [CH3] + C[C](C#N)CCO | 3.443
ethyl: CCCC(C)(C)C#N | CCC[C](C)C#N + [CH3] | 3.461
formyl: CC(C)(C#N)CC=O | [CH3] + C[C](C#N)CC=O | 3.461
methyl: CCC(C)(C)C#N | CC[C](C)C#N + [CH3] | 3.462
H: CC(C)(C)C#N | [CH3] + C[C](C)C#N | 3.473
mercapto: CC(C)(C#N)CS | [CH3] + C[C](C#N)CS | 3.474
carboxy: CC(C)(C#N)CC(=O)O | [CH3] + C[C](C#N)CC(=O)O | 3.479
carbamoyl: CC(C)(C#N)CC(N)=O | [CH3] + C[C](C#N)CC(N)=O | 3.490
cyclopropyl: CC(C)(C#N)CC1CC1 | [CH3] + C[C](C#N)CC1CC1 | 3.491
phenyl: CC(C)(C#N)Cc1ccccc1 | [CH3] + C[C](C#N)Cc1ccccc1 | 3.491
methoxycarbonyl: COC(=O)CC(C)(C)C#N | COC(=O)C[C](C)C#N + [CH3] | 3.493
vinyl: C=CCC(C)(C)C#N | C=CC[C](C)C#N + [CH3] | 3.502
chloro: CC(C)(C#N)CCl | [CH3] + C[C](C#N)CCl | 3.503
amino: CC(C)(C#N)CN | [CH3] + C[C](C#N)CN | 3.508
nitro: CC(C)(C#N)C[N+](=O)[O-] | [CH3] + C[C](C#N)C[N+](=O)[O-] | 3.518
methoxy: COCC(C)(C)C#N | COC[C](C)C#N + [CH3] | 3.530
acetoxy: CC(=O)OCC(C)(C)C#N | C[C](C#N)COC(C)=O + [CH3] | 3.547
ethynyl: C#CCC(C)(C)C#N | C#CC[C](C)C#N + [CH3] | 3.550
fluoro: CC(C)(C#N)CF | [CH3] + C[C](C#N)CF | 3.551
acetamido: CC(=O)NCC(C)(C)C#N | C[C](C#N)CNC(C)=O + [CH3] | 3.566
hydroxy: CC(C)(C#N)CO | [CH3] + C[C](C#N)CO | 3.571
cyano: CC(C)(C#N)CC#N | [CH3] + C[C](C#N)CC#N | 3.572

vinyl: C=CCNC(=O)c1cccc([N+](=O)[O-])c1 | [CH2]C=C + [NH]C(=O)c1cccc([N+](=O)[O-])c1 | 3.495
ethynyl: C#CCNC(=O)c1cccc([N+](=O)[O-])c1 | C#C[CH2] + [NH]C(=O)c1cccc([N+](=O)[O-])c1 | 3.554
cyano: N#CCNC(=O)c1cccc([N+](=O)[O-])c1 | [CH2]C#N + [NH]C(=O)c1cccc([N+](=O)[O-])c1 | 3.637
methylthio: CSCNC(=O)c1cccc([N+](=O)[O-])c1 | [CH2]SC + [NH]C(=O)c1cccc([N+](=O)[O-])c1 | 3.842
formyl: O=CCNC(=O)c1cccc([N+](=O)[O-])c1 | [CH2]C=O + [NH]C(=O)c1cccc([N+](=O)[O-])c1 | 3.861
mercapto: O=C(NCS)c1cccc([N+](=O)[O-])c1 | [NH]C(=O)c1cccc([N+](=O)[O-])c1 + [CH2]S | 3.897
dimethylamino: CN(C)CNC(=O)c1cccc([N+](=O)[O-])c1 | [CH2]N(C)C + [NH]C(=O)c1cccc([N+](=O)[O-])c1 | 3.907
acetyl: CC(=O)CNC(=O)c1cccc([N+](=O)[O-])c1 | [CH2]C(C)=O + [NH]C(=O)c1cccc([N+](=O)[O-])c1 | 3.960
carboxy: O=C(O)CNC(=O)c1cccc([N+](=O)[O-])c1 | [CH2]C(=O)O + [NH]C(=O)c1cccc([N+](=O)[O-])c1 | 3.968
amino: NCNC(=O)c1cccc([N+](=O)[O-])c1 | [CH2]N + [NH]C(=O)c1cccc([N+](=O)[O-])c1 | 3.986
methoxycarbonyl: COC(=O)CNC(=O)c1cccc([N+](=O)[O-])c1 | [CH2]C(=O)OC + [NH]C(=O)c1cccc([N+](=O)[O-])c1 | 3.990
carbamoyl: NC(=O)CNC(=O)c1cccc([N+](=O)[O-])c1 | [CH2]C(N)=O + [NH]C(=O)c1cccc([N+](=O)[O-])c1 | 4.039
cyclopropyl: O=C(NCC1CC1)c1cccc([N+](=O)[O-])c1 | [NH]C(=O)c1cccc([N+](=O)[O-])c1 + [CH2]C1CC1 | 4.047
chloro: O=C(NCCl)c1cccc([N+](=O)[O-])c1 | [NH]C(=O)c1cccc([N+](=O)[O-])c1 + [CH2]Cl | 4.049
acetamido: CC(=O)NCNC(=O)c1cccc([N+](=O)[O-])c1 | [CH2]NC(C)=O + [NH]C(=O)c1cccc([N+](=O)[O-])c1 | 4.053
H: CNC(=O)c1cccc([N+](=O)[O-])c1 | [CH3] + [NH]C(=O)c1cccc([N+](=O)[O-])c1 | 4.092
bromo: O=C(NCBr)c1cccc([N+](=O)[O-])c1 | [NH]C(=O)c1cccc([N+](=O)[O-])c1 + [CH2]Br | 4.099
methoxy: COCNC(=O)c1cccc([N+](=O)[O-])c1 | [CH2]OC + [NH]C(=O)c1cccc([N+](=O)[O-])c1 | 4.135
methyl: CCNC(=O)c1cccc([N+](=O)[O-])c1 | [CH2]C + [NH]C(=O)c1cccc([N+](=O)[O-])c1 | 4.137
nitro: O=C(NC[N+](=O)[O-])c1cccc([N+](=O)[O-])c1 | [NH]C(=O)c1cccc([N+](=O)[O-])c1 + [CH2][N+](=O)[O-] | 4.149
trifluoromethyl: O=C(NCC(F)(F)F)c1cccc([N+](=O)[O-])c1 | [NH]C(=O)c1cccc([N+](=O)[O-])c1 + [CH2]C(F)(F)F | 4.157
ethyl: CCCNC(=O)c1cccc([N+](=O)[O-])c1 | [CH2]CC + [NH]C(=O)c1cccc([N+](=O)[O-])c1 | 4.159
isopropyl: CC(C)CNC(=O)c1cccc([N+](=O)[O-])c1 | [CH2]C(C)C + [NH]C(=O)c1cccc([N+](=O)[O-])c1 | 4.186
hydroxymethyl: O=C(NCCO)c1cccc([N+](=O)[O-])c1 | [NH]C(=O)c1cccc([N+](=O)[O-])c1 + [CH2]CO | 4.214
tert-butyl: CC(C)(C)CNC(=O)c1cccc([N+](=O)[O-])c1 | [CH2]C(C)(C)C + [NH]C(=O)c1cccc([N+](=O)[O-])c1 | 4.217
hydroxy: O=C(NCO)c1cccc([N+](=O)[O-])c1 | [NH]C(=O)c1cccc([N+](=O)[O-])c1 + [CH2]O | 4.226
methylsulfonyl: CS(=O)(=O)CNC(=O)c1cccc([N+](=O)[O-])c1 | [CH2]S(C)(=O)=O + [NH]C(=O)c1cccc([N+](=O)[O-])c1 | 4.255
aminomethyl: NCCNC(=O)c1cccc([N+](=O)[O-])c1 | [CH2]CN + [NH]C(=O)c1cccc([N+](=O)[O-])c1 | 4.265
acetoxy: CC(=O)OCNC(=O)c1cccc([N+](=O)[O-])c1 | [CH2]OC(C)=O + [NH]C(=O)c1cccc([N+](=O)[O-])c1 | 4.271
fluoro: O=C(NCF)c1cccc([N+](=O)[O-])c1 | [NH]C(=O)c1cccc([N+](=O)[O-])c1 + [CH2]F | 4.316

phenoxy: O=C(COc1ccccc1)C(F)(F)F | O=C([CH]Oc1ccccc1)C(F)(F)F + [H] | 3.621
cyclopropyl: O=C(CC1CC1)C(F)(F)F | O=C([CH]C1CC1)C(F)(F)F + [H] | 3.745
dimethylphosphino: CP(C)CC(=O)C(F)(F)F | CP(C)[CH]C(=O)C(F)(F)F + [H] | 3.750
formyl: O=CCC(=O)C(F)(F)F | O=C[CH]C(=O)C(F)(F)F + [H] | 3.882
cyano: N#CCC(=O)C(F)(F)F | N#C[CH]C(=O)C(F)(F)F + [H] | 3.887
methoxymethyl: COCCC(=O)C(F)(F)F | COC[CH]C(=O)C(F)(F)F + [H] | 3.994
carboxy: O=C(O)CC(=O)C(F)(F)F | O=C(O)[CH]C(=O)C(F)(F)F + [H] | 4.010
H: CC(=O)C(F)(F)F | [CH2]C(=O)C(F)(F)F + [H] | 4.164